## Calculated deprotonation enthalpies (gas phase, 298.15 K, from a machine-learned potential, ±0.6 kcal/mol)

### CC(=O)OC1=CCC1

ion formed           atom  deprotonation enthalpy (kcal/mol)
[CH2-]C(=O)OC1=CCC1  C     364.1

### COc1cccc(C(=O)NCN(C)C)c1

ion formed                   atom  deprotonation enthalpy (kcal/mol)
COc1cccc(C(=O)[N-]CN(C)C)c1  N     350.3

### N#CCC(Cc1ccc(N)cc1)C(=O)O

ion formed                     atom  deprotonation enthalpy (kcal/mol)
N#CCC(Cc1ccc(N)cc1)C(=O)[O-]   O     330.3
N#CC[C-](Cc1ccc(N)cc1)C(=O)O   C     352.7
N#CCC(Cc1ccc([NH-])cc1)C(=O)O  N     357.4
N#C[CH-]C(Cc1ccc(N)cc1)C(=O)O  C     364.4

### CN(C)C(N)Cc1ccc(Cl)cc1

ion formed                  atom  deprotonation enthalpy (kcal/mol)
CN(C)C([NH-])Cc1ccc(Cl)cc1  N     379.4